Distorted molecules: calculated positions (Å) and forces (eV/Å, ±0.009); atoms in the order of the SMILES, hydrogens last

# N[C@H](CCF)[C@@H]1CO1

Energy above the relaxed shape: 3.03 eV

18
positions, forces
N 1.00 1.05 0.13 -0.60 0.95 -2.48
C -0.38 0.32 -0.27 1.15 6.01 11.19
C -0.53 -0.77 0.94 0.07 4.34 -1.32
C -0.47 -0.21 2.36 -2.98 -1.85 -4.81
F -1.31 0.81 2.42 -1.54 1.65 1.19
C -0.29 -0.21 -1.48 -0.71 -3.44 -9.12
C 0.95 -0.70 -2.15 -5.91 -0.64 -3.48
O 0.28 0.57 -2.56 0.79 -0.72 0.73
H 0.92 1.65 0.98 -0.46 -0.66 -1.13
H 1.23 1.73 -0.72 -0.64 -1.59 2.28
H -1.19 1.18 -0.13 1.21 -2.14 -0.57
H -1.41 -1.17 0.68 -3.41 -1.95 -0.21
H 0.21 -1.45 0.83 2.48 -2.27 -0.48
H 0.45 0.06 2.41 5.55 2.13 1.30
H -0.66 -1.04 2.94 -0.99 -1.42 2.24
H -1.27 -0.60 -1.93 1.28 -0.08 1.11
H 0.81 -1.50 -2.97 0.64 1.27 1.64
H 1.81 -0.50 -1.71 4.06 0.42 1.93

Bond to hydrogen, length, relaxed length, force on H away from its neighbour:
N1–H9 1.04 1.01 -1.26
N1–H10 1.11 1.01 -2.85
C2–H11 1.19 1.09 -2.44
C3–H12 1.00 1.09 3.83
C3–H13 1.01 1.09 3.39
C4–H14 0.96 1.08 5.98
C4–H15 1.03 1.09 2.59
C6–H16 1.15 1.09 -1.50
C7–H17 1.15 1.09 -2.12
C7–H18 0.99 1.08 4.49

# C=C/C=C(/Br)C(=O)Cc1ccccc1

Energy above the relaxed shape: 5.48 eV

25
positions, forces
C 3.17 1.60 -2.00 -3.08 3.77 -1.03
C 2.03 0.81 -1.94 5.32 6.93 -0.62
C 0.81 1.36 -2.00 -6.40 -0.34 -0.65
C -0.38 0.70 -1.97 -0.80 -3.73 1.77
Br -2.18 1.42 -1.98 1.06 0.39 -0.19
C -0.44 -0.91 -1.64 2.84 1.93 -2.69
O 0.46 -1.51 -2.23 -1.43 0.05 1.01
C -1.36 -1.52 -0.69 -5.61 1.79 0.41
C -1.16 -0.88 0.74 8.08 -8.70 -6.77
C -1.88 -0.08 1.39 -8.55 3.38 -3.49
C -1.59 0.33 2.58 -3.38 4.87 4.96
C -0.47 -0.03 3.16 2.56 0.51 3.58
C 0.40 -0.86 2.49 1.61 -3.23 -1.45
C 0.14 -1.41 1.17 -8.37 9.82 8.35
H 4.20 1.39 -1.87 0.49 -0.79 0.06
H 2.95 2.81 -2.25 0.73 -3.38 0.80
H 2.19 -0.10 -1.77 0.67 -7.34 1.25
H 0.46 2.33 -2.15 1.21 2.50 -0.28
H -1.45 -2.63 -0.84 0.66 1.03 0.75
H -2.51 -1.13 -0.94 2.72 -0.98 0.04
H -2.91 0.28 0.84 2.45 -0.83 1.48
H -2.36 1.06 3.11 1.76 -1.57 -0.95
H -0.23 0.36 4.22 -0.22 -0.85 -1.72
H 1.22 -1.34 3.05 -0.12 0.81 -0.34
H 0.77 -1.99 0.84 5.80 -6.03 -4.28

Bond to hydrogen, length, relaxed length, force on H away from its neighbour:
C1–H15 1.06 1.08 0.64
C1–H16 1.25 1.08 -3.55
C2–H17 0.94 1.08 7.45
C3–H18 1.04 1.09 1.96
C8–H19 1.12 1.08 -1.17
C8–H20 1.24 1.08 -2.84
C10–H21 1.22 1.08 -2.98
C11–H22 1.19 1.08 -2.53
C12–H23 1.15 1.09 -1.91
C13–H24 1.10 1.08 -0.61
C14–H25 0.92 1.08 9.33

# Cc1ccc(/N=C/C=C/c2ccc(F)cc2)cc1

Energy above the relaxed shape: 0.70 eV

32
positions, forces
C 2.55 -5.42 2.67 0.03 0.00 -0.01
C 1.92 -4.33 1.85 -0.01 0.00 0.02
C 2.18 -4.23 0.48 0.00 0.00 -0.01
C 1.58 -3.24 -0.30 0.00 0.01 -0.03
C 0.73 -2.31 0.29 -0.01 -0.01 0.02
N 0.15 -1.33 -0.54 0.00 0.03 0.01
C 0.03 -0.14 -0.08 -0.01 -0.03 -0.02
C -0.60 0.91 -0.86 -0.01 0.00 -0.03
C -0.71 2.16 -0.39 0.02 0.05 0.08
C -1.31 3.31 -1.07 -0.14 0.37 -0.14
C -1.34 4.54 -0.41 -0.61 2.48 0.09
C -1.90 5.78 -0.95 0.23 -10.25 -5.37
C -2.43 5.54 -2.28 0.58 1.56 2.22
F -2.97 6.62 -2.87 -0.17 -0.02 -0.40
C -2.43 4.33 -2.96 0.15 0.09 0.35
C -1.87 3.22 -2.35 -0.01 -0.02 -0.02
C 0.45 -2.41 1.65 0.01 0.00 0.01
C 1.04 -3.41 2.42 0.00 0.01 -0.03
H 2.37 -5.27 3.73 0.00 0.00 -0.01
H 3.63 -5.45 2.51 -0.01 0.00 0.01
H 2.15 -6.39 2.39 -0.01 -0.01 0.00
H 2.85 -4.93 0.01 0.00 0.00 0.00
H 1.77 -3.18 -1.36 0.00 0.00 0.02
H 0.41 0.14 0.91 0.01 0.00 0.01
H -0.96 0.62 -1.84 0.00 0.00 0.01
H -0.31 2.37 0.60 -0.01 0.00 -0.01
H -0.92 4.62 0.58 0.10 -0.20 0.09
H -1.92 6.62 -0.51 -0.13 5.89 3.09
H -2.85 4.28 -3.95 0.00 0.07 0.04
H -1.86 2.28 -2.88 0.00 0.00 0.00
H -0.25 -1.72 2.11 0.01 0.00 0.00
H 0.81 -3.48 3.47 0.00 0.00 0.01

Bond to hydrogen, length, relaxed length, force on H away from its neighbour:
C1–H19 1.09 1.09 -0.01
C1–H20 1.09 1.09 -0.01
C1–H21 1.09 1.09 0.01
C3–H22 1.08 1.08 0.00
C4–H23 1.08 1.08 -0.02
C7–H24 1.10 1.10 0.01
C8–H25 1.08 1.08 -0.01
C9–H26 1.09 1.09 -0.01
C11–H27 1.08 1.08 0.11
C12–H28 0.95 1.07 6.65
C15–H29 1.08 1.08 -0.04
C16–H30 1.08 1.08 0.00
C17–H31 1.09 1.09 -0.01
C18–H32 1.08 1.08 0.01

# CC(=O)CCC(=N)B(O)O

Energy above the relaxed shape: 2.38 eV

20
positions, forces
C -1.08 -0.64 2.61 -0.22 -5.44 4.10
C -0.48 -0.79 1.30 1.90 -0.97 -3.39
O 0.70 -1.26 1.09 -4.57 1.69 0.99
C -1.49 -0.34 0.08 6.36 3.98 2.54
C -0.70 -0.31 -1.21 -2.77 1.26 -1.21
C 0.24 0.84 -1.33 2.38 -3.06 0.42
N -0.16 2.00 -1.22 0.31 4.78 0.58
B 1.80 0.56 -1.41 -2.01 -4.45 2.60
O 2.40 -0.58 -0.81 -0.15 1.97 -1.48
O 2.46 1.43 -2.07 6.37 1.22 -1.84
H -2.14 -1.11 2.72 1.46 0.75 -0.91
H -1.20 0.30 3.02 0.16 2.26 0.43
H -0.49 -1.35 3.46 -1.18 2.17 -2.29
H -1.90 0.70 0.38 0.70 -1.47 -0.61
H -2.24 -0.95 -0.02 -4.29 -3.73 -0.03
H -1.55 -0.10 -1.95 1.12 -0.40 0.18
H -0.23 -1.23 -1.47 0.12 -0.66 0.09
H 0.70 2.66 -1.20 -2.02 -1.21 -0.32
H 1.78 -1.08 -0.28 -0.26 -0.06 0.31
H 3.48 1.11 -2.06 -3.39 1.36 -0.14

Bond to hydrogen, length, relaxed length, force on H away from its neighbour:
C1–H11 1.16 1.10 -1.72
C1–H12 1.03 1.09 2.21
C1–H13 1.25 1.08 -3.33
C4–H14 1.16 1.09 -1.73
C4–H15 0.97 1.10 5.65
C5–H16 1.15 1.09 -1.02
C5–H17 1.07 1.09 0.60
N7–H18 1.08 1.02 -2.34
O9–H19 0.96 0.97 0.37
O10–H20 1.07 0.97 -3.64

# C#C[C@H](CC#N)N=O

Energy above the relaxed shape: 2.91 eV

12
positions, forces
C 1.26 1.63 1.70 19.21 14.78 14.80
C 0.57 1.05 1.15 -16.71 -14.66 -14.08
C -0.31 0.26 0.23 -3.48 3.33 2.04
C 0.17 -0.99 -0.31 -0.01 -2.69 -2.80
C -0.85 -1.98 -1.05 -3.18 0.19 -0.36
N -1.82 -2.57 -1.49 4.44 2.33 1.82
N -0.86 1.37 -0.81 0.79 -0.56 1.29
O -0.78 1.01 -1.93 0.05 -0.31 -1.40
H 2.15 2.15 2.31 -2.98 -1.44 -1.86
H -1.35 0.16 0.69 1.20 -0.23 0.13
H 0.57 -1.63 0.47 0.56 0.01 0.20
H 0.92 -0.70 -1.06 0.12 -0.75 0.22

Bond to hydrogen, length, relaxed length, force on H away from its neighbour:
C1–H9 1.20 1.06 -3.79
C3–H10 1.14 1.10 -1.02
C4–H11 1.09 1.09 0.34
C4–H12 1.10 1.09 -0.27

# C=CC/C(O)=C\C(=O)CCF

Energy above the relaxed shape: 0.28 eV

22
positions, forces
C -3.68 -1.58 -1.35 4.93 4.54 -0.80
C -2.69 -1.21 -0.46 -1.78 -1.07 -0.82
C -1.60 -0.20 -0.69 -0.19 -0.05 -0.20
C -0.27 -0.87 -0.85 0.00 -0.03 0.00
O -0.26 -1.99 -1.61 0.02 0.00 0.00
C 0.91 -0.46 -0.35 -0.03 0.01 -0.01
C 1.12 0.73 0.48 0.01 0.02 0.01
O 0.26 1.56 0.75 -0.02 -0.01 -0.01
C 2.53 0.91 1.01 -0.01 -0.03 -0.02
C 2.66 2.14 1.86 0.01 0.03 0.02
F 3.97 2.24 2.31 0.00 -0.01 0.00
H -4.38 -2.26 -1.16 -2.64 -2.59 0.78
H -3.65 -1.03 -2.33 -0.39 -0.84 0.96
H -2.69 -1.72 0.50 0.12 0.05 0.10
H -1.81 0.35 -1.61 0.01 0.01 -0.01
H -1.54 0.52 0.12 -0.03 -0.02 0.01
H -1.17 -2.24 -1.80 -0.02 0.00 0.00
H 1.78 -1.06 -0.56 0.01 -0.01 0.00
H 3.21 0.95 0.16 0.00 0.00 0.01
H 2.80 0.02 1.58 0.00 0.01 0.00
H 2.01 2.10 2.73 0.00 0.00 -0.01
H 2.44 3.04 1.29 0.00 -0.01 0.00

Bond to hydrogen, length, relaxed length, force on H away from its neighbour:
C1–H12 0.99 1.08 3.78
C1–H13 1.12 1.08 -1.26
C2–H14 1.09 1.09 0.06
C3–H15 1.09 1.09 0.01
C3–H16 1.09 1.09 -0.01
O5–H17 0.96 0.96 0.02
C6–H18 1.08 1.08 0.01
C9–H19 1.09 1.09 -0.01
C9–H20 1.09 1.09 -0.01
C10–H21 1.09 1.09 -0.01
C10–H22 1.09 1.09 -0.01

# C=C[C@H](CO)S/C=C/O

Energy above the relaxed shape: 7.73 eV

19
positions, forces
C -1.23 0.59 -2.13 7.71 -7.37 4.97
C -1.31 -0.03 -0.94 -8.96 3.13 2.88
C -0.71 -0.90 0.08 11.13 11.03 -6.33
C -1.06 -1.97 0.70 -14.71 -3.16 -2.68
O -0.44 -2.80 1.37 2.84 -6.67 2.10
S -0.04 0.35 1.53 0.33 0.09 -1.59
C 1.10 1.34 0.56 -4.84 1.91 -1.25
C 2.34 1.51 0.83 4.07 -6.71 3.94
O 3.31 2.19 0.35 -0.84 6.21 -3.66
H -1.65 1.10 -2.81 -4.47 4.30 -3.86
H -0.29 0.16 -2.56 -0.02 0.62 -0.49
H -2.47 0.41 -0.35 2.78 -1.28 -1.44
H 0.38 -0.90 -0.54 -1.63 -1.12 1.77
H -1.58 -2.49 -0.17 0.09 -0.22 0.83
H -2.08 -1.55 1.26 1.47 -0.92 -0.67
H 0.11 -2.26 1.81 4.26 2.13 3.75
H 0.65 2.15 -0.14 0.28 -1.40 0.96
H 2.93 0.61 1.44 -1.93 2.14 -0.80
H 2.78 3.00 -0.18 2.44 -2.69 1.58

Bond to hydrogen, length, relaxed length, force on H away from its neighbour:
C1–H10 0.95 1.08 7.06
C1–H11 1.12 1.08 -0.07
C2–H12 1.37 1.08 -3.38
C3–H13 1.25 1.09 -2.29
C4–H14 1.14 1.09 -0.57
C4–H15 1.24 1.10 -1.83
O5–H16 0.89 0.95 5.79
C7–H17 1.16 1.08 -1.66
C8–H18 1.24 1.08 -2.87
O9–H19 1.10 0.96 -3.91

# C=C(C)C[C@H](C)OC(=O)CS

Energy above the relaxed shape: 0.46 eV

25
positions, forces
C 0.79 -1.80 -1.28 -0.44 -1.29 -3.98
C 1.23 -1.21 -0.23 0.30 1.77 3.31
C 2.50 -0.42 -0.15 -0.21 0.56 -0.14
C 0.38 -1.22 1.04 0.38 -0.55 -0.05
C -0.32 0.08 1.36 0.13 -0.16 -0.35
C -1.12 0.04 2.64 -3.28 0.29 -3.16
O -1.19 0.34 0.24 -1.38 -0.33 0.39
C -0.84 1.21 -0.70 1.34 0.04 0.47
O 0.19 1.84 -0.63 -0.01 0.48 -0.35
C -1.79 1.21 -1.84 -1.28 0.85 0.13
S -1.87 2.79 -2.77 0.69 -0.32 0.35
H 1.39 -1.76 -2.22 -0.57 -0.14 0.79
H -0.17 -2.30 -1.36 0.32 0.04 0.25
H 3.04 -0.50 -1.10 -0.13 0.26 0.09
H 2.29 0.67 0.09 0.28 -1.23 -0.33
H 3.15 -0.84 0.61 0.06 0.08 0.27
H 1.01 -1.46 1.89 0.32 -0.04 0.27
H -0.35 -2.04 1.00 -0.04 0.31 -0.14
H 0.39 0.88 1.40 0.40 0.42 -0.01
H -0.50 -0.12 3.43 1.87 -0.66 2.47
H -1.64 1.02 2.79 0.28 -0.86 -0.09
H -1.89 -0.79 2.54 0.87 1.11 0.43
H -1.53 0.41 -2.51 0.14 -0.51 -0.28
H -2.80 1.04 -1.44 0.46 -0.07 -0.33
H -0.53 3.00 -2.73 -0.51 -0.05 -0.03

Bond to hydrogen, length, relaxed length, force on H away from its neighbour:
C1–H12 1.12 1.08 -0.98
C1–H13 1.09 1.08 -0.32
C3–H14 1.10 1.08 -0.16
C3–H15 1.14 1.09 -1.30
C3–H16 1.08 1.09 0.19
C4–H17 1.08 1.10 0.41
C4–H18 1.10 1.09 -0.20
C5–H19 1.07 1.09 0.58
C6–H20 1.02 1.09 3.16
C6–H21 1.12 1.09 -0.89
C6–H22 1.14 1.09 -1.44
C10–H23 1.08 1.09 0.59
C10–H24 1.10 1.09 -0.53
S11–H25 1.36 1.34 -0.51